Calculated reaction thermochemistry (isolated molecules, 298.15 K, ±0.03 eV)

{"reaction": "OCCN1CCCO1 -> O=CCN1CCCO1 + [H][H]", "type": "loss of hydrogen from the alcohol", "reaction_enthalpy_ev": 0.868}
{"reaction": "OCCN1CCCO1 + C -> CCO + CN1CCCO1", "type": "exchange of groups with methane", "reaction_enthalpy_ev": 0.266}
{"reaction": "c1ccn(C2CC2)c1 + ClCl -> Clc1cccn1C1CC1 + Cl", "type": "chlorination of the aromatic ring", "reaction_enthalpy_ev": -1.183}
{"reaction": "c1ccn(C2CC2)c1 + ClCl -> ClC1(n2cccc2)CC1 + Cl", "type": "chlorination of a saturated carbon", "reaction_enthalpy_ev": -1.259}